A distorted molecule, computed positions (Å), displacements from the relaxed shape (Å), forces (eV/Å, ±0.009) and work on the way back, half of force times distance (eV). Atoms in the order of the SMILES, hydrogens last

# C/N=C/CBr

atom x y z dx dy dz Fx Fy Fz work
C1 -0.144 1.456 -1.400 -0.011 0.118 -0.034 1.225 -3.541 -0.180 0.213
N2 -0.146 0.070 -0.774 -0.027 0.077 0.051 -0.087 -0.227 -1.214 0.039
C3 -0.040 -0.125 0.475 0.005 -0.005 0.041 -0.348 -0.067 -0.900 0.019
C4 -0.057 -1.519 1.060 -0.023 -0.052 -0.006 2.661 2.110 -0.365 0.084
Br5 1.689 -1.726 2.091 0.064 -0.033 0.025 -0.936 0.059 -0.493 0.037
H6 -0.025 2.100 -0.603 0.046 -0.014 -0.006 0.267 2.139 1.230 0.013
H7 0.699 1.450 -2.131 -0.006 0.005 -0.078 -0.596 0.235 0.772 0.028
H8 -1.046 1.575 -1.952 -0.001 0.099 -0.008 -0.710 0.158 -0.174 -0.009
H9 0.015 0.701 1.153 -0.003 -0.044 0.049 0.161 0.550 0.814 -0.008
H10 -0.035 -2.261 0.330 0.037 -0.014 0.014 -0.027 -1.074 -1.124 0.001
H11 -0.790 -1.642 1.767 0.037 -0.058 -0.031 -1.609 -0.343 1.632 0.045

Sum of the work: 0.461 eV. Energy above the relaxed shape: 0.471 eV